Computed deprotonation enthalpies (isolated molecules, 298.15 K, from a machine-learned potential, ±2 kJ/mol)

**CC(C)(C)CNC[N+](=O)[O-]**

ion formed,atom,deprotonation enthalpy (kJ/mol)
CC(C)(C)CN[CH-][N+](=O)[O-],C,1485.2

**CC(C)CNCC(=O)O**

ion formed,atom,deprotonation enthalpy (kJ/mol)
CC(C)CNCC(=O)[O-],O,1424.3
CC(C)CN[CH-]C(=O)O,C,1535.1

**CC(C)CNCC(C)(C)C**

ion formed,atom,deprotonation enthalpy (kJ/mol)
CC(C)C[N-]CC(C)(C)C,N,1607.0

**CC(C)CNCC(C)C**

ion formed,atom,deprotonation enthalpy (kJ/mol)
CC(C)C[N-]CC(C)C,N,1614.0

**CC(C)CNCC(N)=O**

ion formed,atom,deprotonation enthalpy (kJ/mol)
CC(C)CNCC([NH-])=O,N,1496.7
CC(C)C[N-]CC(N)=O,N,1565.5
CC(C)CN[CH-]C(N)=O,C,1575.9

**CC(C)CNCCO**

ion formed,atom,deprotonation enthalpy (kJ/mol)
CC(C)CNCC[O-],O,1557.4
CC(C)C[N-]CCO,N,1579.0